**Conformers of N[C@@H]1CCC[C@@H](S)C1 (computed, isolated molecules, atoms numbered as in the SMILES, hydrogens last, from a machine-learned potential, ±0.004 eV)**

conformer: shape | ΔE (eV)
1: H9-N1-C2-C3 -177°; C5-C6-S7-H19 62°; N1 on C2 axial; S7 on C6 equatorial | 0.000
2: H9-N1-C2-C3 -178°; C5-C6-S7-H19 -61°; N1 on C2 axial; S7 on C6 equatorial | 0.015
3: H9-N1-C2-C3 58°; C5-C6-S7-H19 -178°; N1 on C2 equatorial; S7 on C6 axial | 0.048
4: H9-N1-C2-C3 -178°; C5-C6-S7-H19 -63°; N1 on C2 equatorial; S7 on C6 axial | 0.051
5: H9-N1-C2-C3 -179°; C5-C6-S7-H19 61°; N1 on C2 equatorial; S7 on C6 axial | 0.053